Computed molecules in contact (isolated molecules, best geometry found, against the relaxed molecules far apart, ±0.1 kcal/mol):

pair                                     binding energy (kcal/mol)
C[C@@](N)(O)CN with acetonitrile (CC#N)  3.7
O=CC1C=C1 with ammonia (N)               4.1
O=C(Cl)CCCl with methane (C)             2.0

22
C[C@@](N)(O)CN and CC#N, binding energy 3.7 kcal/mol
C 0.09 0.25 1.51
C 0.49 0.80 0.15
N 0.05 -0.10 -0.90
O -0.14 2.06 -0.07
C 1.98 1.10 0.10
N 2.33 1.57 -1.24
H -0.99 0.09 1.53
H 0.58 -0.71 1.70
H 0.36 0.96 2.29
H 0.25 -1.06 -0.64
H 0.59 0.11 -1.73
H -1.00 1.86 -0.45
H 2.53 0.18 0.31
H 2.22 1.82 0.89
H 1.92 2.48 -1.39
H 3.33 1.66 -1.33
C -2.84 -1.93 -0.26
C -1.66 -2.69 0.14
N -0.70 -3.25 0.44
H -2.52 -1.07 -0.83
H -3.50 -2.55 -0.86
H -3.38 -1.60 0.63

13
O=CC1C=C1 and N, binding energy 4.1 kcal/mol
O -0.72 1.71 -0.44
C -0.33 0.80 -1.14
C 0.23 -0.47 -0.63
C 0.05 -1.71 -1.49
C 1.23 -1.20 -1.51
H -0.36 0.88 -2.24
H 0.27 -0.56 0.45
H -0.66 -2.47 -1.77
H 2.26 -1.23 -1.80
N -0.38 0.81 2.59
H -0.58 1.31 1.73
H -1.25 0.75 3.11
H 0.24 1.40 3.13

15
O=C(Cl)CCCl and C, binding energy 2.0 kcal/mol
O -2.06 -0.76 -0.11
C -1.05 -1.24 0.29
Cl -0.60 -2.90 -0.15
C -0.03 -0.58 1.16
C -0.42 0.85 1.48
Cl 0.85 1.60 2.48
H 0.07 -1.17 2.07
H 0.93 -0.63 0.65
H -0.51 1.44 0.57
H -1.35 0.90 2.03
C 0.83 0.50 -2.09
H -0.24 0.60 -1.97
H 1.35 1.07 -1.33
H 1.11 -0.55 -2.01
H 1.12 0.87 -3.07